## Deprotonation enthalpies of NC(=O)CC(=NO)C1CCC1 (calculated, isolated molecules, 298.15 K, ±2 kJ/mol)

ion formed: atom, deprotonation enthalpy (kJ/mol)
NC(=O)CC(=N[O-])C1CCC1: O, 1444.5
NC(=O)[CH-]C(=NO)C1CCC1: C, 1482.0
[NH-]C(=O)CC(=NO)C1CCC1: N, 1491.2